Conformers (calculated, gas phase, atoms numbered as in the SMILES, hydrogens last, machine-learned potential, ±0.004 eV):

CC(C)C(F)(F)c1nnno1

conformer  shape                               relative energy (eV)
1          C1-C2-C4-F5 -65°; C2-C4-C7-N8 -29°  0.000
2          C1-C2-C4-F5 -59°; C2-C4-C7-N8 2°    0.018
3          C1-C2-C4-F5 -63°; C2-C4-C7-N8 81°   0.021

18
CC(C)C(F)(F)c1nnno1 conformer 1, 0.000 eV
C -0.5921 1.2963 1.7502
C 0.1171 0.6681 0.5562
C 1.3339 -0.1398 0.9934
C -0.8527 -0.2004 -0.2183
F -1.2563 -1.2615 0.5219
F -1.9762 0.4985 -0.5361
C -0.3011 -0.7246 -1.5216
N 0.5890 -0.1469 -2.2610
N 0.6924 -0.9840 -3.3541
N -0.0668 -1.9686 -3.2640
O -0.7727 -1.8457 -2.0317
H 0.1126 1.9179 2.2989
H -1.4292 1.9166 1.4415
H -0.9610 0.5264 2.4264
H 0.4320 1.4474 -0.1397
H 1.8489 -0.5953 0.1495
H 1.0431 -0.9228 1.6921
H 2.0393 0.5183 1.4964

18
CC(C)C(F)(F)c1nnno1 conformer 2, 0.018 eV
C -0.4668 1.7168 -0.4880
C 0.5279 0.9279 0.3564
C 1.7353 0.4733 -0.4554
C -0.1349 -0.2215 1.0873
F -1.1211 0.2529 1.8939
F 0.7644 -0.8312 1.9048
C -0.7558 -1.3107 0.2450
N -0.7773 -1.4188 -1.0432
N -1.4660 -2.5979 -1.2586
N -1.8175 -3.1345 -0.1894
O -1.3631 -2.3052 0.8695
H 0.0172 2.6199 -0.8547
H -0.7933 1.1356 -1.3478
H -1.3386 2.0125 0.0917
H 0.8725 1.5602 1.1788
H 2.4376 -0.0923 0.1530
H 1.4274 -0.1372 -1.3016
H 2.2519 1.3500 -0.8417

18
CC(C)C(F)(F)c1nnno1 conformer 3, 0.021 eV
C -1.4050 1.0296 -0.0447
C -0.3061 0.5842 0.9125
C 0.9700 1.3951 0.7273
C -0.0434 -0.9058 0.7788
F -1.1568 -1.6022 1.1185
F 0.9356 -1.2892 1.6283
C 0.3568 -1.3408 -0.6113
N 1.5337 -1.2492 -1.1398
N 1.3462 -1.7243 -2.4233
N 0.1648 -2.0606 -2.6335
O -0.5617 -1.8187 -1.4303
H -1.6397 2.0761 0.1383
H -1.0799 0.9438 -1.0825
H -2.3141 0.4462 0.0821
H -0.6573 0.6905 1.9417
H 1.7510 1.0751 1.4123
H 1.3503 1.3044 -0.2895
H 0.7557 2.4457 0.9150

OB(O)/C=C/OC(F)(F)F

conformer  shape                                                                                      relative energy (eV)
1          H11-O1-B2-O3 0°; O1-B2-O3-H12 180°; O1-B2-C4-C5 -2°; C4-C5-O6-C7 175°; C5-O6-C7-F8 -60°    0.000
2          H11-O1-B2-O3 -175°; O1-B2-O3-H12 1°; O1-B2-C4-C5 15°; C4-C5-O6-C7 -178°; C5-O6-C7-F8 -60°  0.070
3          H11-O1-B2-O3 0°; O1-B2-O3-H12 0°; O1-B2-C4-C5 180°; C4-C5-O6-C7 -1°; C5-O6-C7-F8 -180°     0.146

14
OB(O)/C=C/OC(F)(F)F conformer 1, 0.000 eV
O -2.1729 0.6552 0.9769
B -1.9752 -0.4809 0.2526
O -3.0520 -1.2882 0.0174
C -0.5466 -0.7941 -0.2677
C 0.4448 0.0590 -0.0288
O 1.7227 -0.2076 -0.4809
C 2.6329 0.7683 -0.2767
F 2.2922 1.9049 -0.8834
F 2.7893 1.0474 1.0171
F 3.7848 0.3561 -0.7634
H -3.0882 0.7545 1.2448
H -2.8447 -2.0675 -0.4969
H -0.3121 -1.6883 -0.8335
H 0.3252 0.9811 0.5225

14
OB(O)/C=C/OC(F)(F)F conformer 2, 0.070 eV
O -2.3816 -1.1686 -0.2635
B -2.0438 -0.1259 0.5550
O -3.0430 0.4994 1.2305
C -0.5986 0.4060 0.7743
C 0.4199 0.0874 -0.0167
O 1.6787 0.6125 0.2148
C 2.6345 0.2595 -0.6690
F 2.8251 -1.0612 -0.7007
F 2.3326 0.6367 -1.9122
F 3.7575 0.8416 -0.3087
H -1.6400 -1.6251 -0.6578
H -3.8987 0.1064 1.0469
H -0.4028 1.0996 1.5828
H 0.3603 -0.5683 -0.8756

14
OB(O)/C=C/OC(F)(F)F conformer 3, 0.146 eV
O 1.9529 1.8054 -1.0388
B 1.3360 1.2432 0.0420
O 1.6389 1.5407 1.3433
C 0.2224 0.2029 -0.2394
C -0.3976 -0.3748 0.7876
O -1.4059 -1.3187 0.7688
C -1.8924 -1.7584 -0.4118
F -2.8356 -2.6414 -0.1421
F -2.4285 -0.7811 -1.1386
F -0.9641 -2.3524 -1.1579
H 2.6377 2.4432 -0.8370
H 2.3342 2.1863 1.4666
H -0.0373 -0.0426 -1.2588
H -0.1607 -0.1523 1.8161

OB(O)/C=C\OC(F)(F)F

conformer  shape                                                                                         relative energy (eV)
1          H11-O1-B2-O3 0°; O1-B2-O3-H12 -180°; O1-B2-C4-C5 178°; C4-C5-O6-C7 -178°; C5-O6-C7-F8 179°    0.000
2          H11-O1-B2-O3 -180°; O1-B2-O3-H12 180°; O1-B2-C4-C5 -179°; C4-C5-O6-C7 180°; C5-O6-C7-F8 -60°  0.122
3          H11-O1-B2-O3 180°; O1-B2-O3-H12 0°; O1-B2-C4-C5 179°; C4-C5-O6-C7 -180°; C5-O6-C7-F8 -60°     0.160

14
OB(O)/C=C\OC(F)(F)F conformer 1, 0.000 eV
O 2.8143 -1.3754 -0.8803
B 1.7339 -0.5860 -0.6380
O 1.7736 0.7182 -1.0252
C 0.5173 -1.2535 0.0801
C -0.6145 -0.6518 0.4301
O -0.7985 0.7017 0.1513
C -1.9596 1.2446 0.5783
F -1.9552 2.5176 0.2421
F -2.0995 1.1468 1.8981
F -3.0178 0.6562 0.0256
H 3.5153 -0.8887 -1.3190
H 0.9708 1.1950 -0.8080
H 0.5689 -2.3031 0.3360
H -1.4492 -1.1215 0.9291

14
OB(O)/C=C\OC(F)(F)F conformer 2, 0.122 eV
O 0.6016 -2.5377 -2.0306
B 0.4443 -1.3435 -1.3945
O 0.7779 -0.2459 -2.1152
C -0.0938 -1.2820 0.0799
C -0.3010 -0.1853 0.8029
O -0.0352 1.0687 0.2641
C -0.2846 2.1260 1.0701
F -1.5629 2.1804 1.4358
F 0.0172 3.2191 0.4034
F 0.4425 2.0830 2.1839
H 0.3539 -3.2898 -1.4957
H 0.6508 0.5694 -1.6288
H -0.3371 -2.1964 0.6083
H -0.6738 -0.1661 1.8165

14
OB(O)/C=C\OC(F)(F)F conformer 3, 0.160 eV
O 1.0715 -3.0057 -0.3291
B 0.6760 -1.7558 0.0658
O 0.7556 -1.4533 1.3856
C 0.1499 -0.7102 -0.9628
C -0.2839 0.5246 -0.7142
O -0.3104 1.0339 0.5653
C -0.7811 2.2922 0.6802
F -0.0513 3.1679 -0.0143
F -0.7462 2.6263 1.9516
F -2.0370 2.4017 0.2415
H 0.9888 -3.1595 -1.2693
H 1.0939 -2.1947 1.8926
H 0.1119 -0.9700 -2.0144
H -0.6378 1.2026 -1.4785